Conformers, calculated (gas phase, atoms numbered as in the SMILES, hydrogens last, from a machine-learned potential, ±0.4 kJ/mol)

CC(=O)OC[C@@H](C#N)c1ccc([N+](=O)[O-])cc1:

| conformer | shape | relative energy (kJ/mol) |
| --- | --- | --- |
| 1 | C1-C2-O4-C5 -179°; C2-O4-C5-C6 78°; O4-C5-C6-C7 60°; C5-C6-C9-C10 79°; C11-C12-N13-O14 -1° | 0.0 |
| 2 | C1-C2-O4-C5 -180°; C2-O4-C5-C6 -73°; O4-C5-C6-C7 -171°; C5-C6-C9-C10 96°; C11-C12-N13-O14 -2° | 2.7 |
| 3 | C1-C2-O4-C5 179°; C2-O4-C5-C6 -72°; O4-C5-C6-C7 -170°; C5-C6-C9-C10 -79°; C11-C12-N13-O14 1° | 2.8 |
| 4 | C1-C2-O4-C5 -178°; C2-O4-C5-C6 103°; O4-C5-C6-C7 175°; C5-C6-C9-C10 92°; C11-C12-N13-O14 178° | 4.4 |
| 5 | C1-C2-O4-C5 176°; C2-O4-C5-C6 -103°; O4-C5-C6-C7 -63°; C5-C6-C9-C10 82°; C11-C12-N13-O14 3° | 4.7 |

CC(=O)OC[C@@H](Cl)C#N:

| conformer | shape | relative energy (kJ/mol) |
| --- | --- | --- |
| 1 | C1-C2-O4-C5 -179°; C2-O4-C5-C6 -77°; O4-C5-C6-Cl7 -177° | 0.0 |
| 2 | C1-C2-O4-C5 179°; C2-O4-C5-C6 76°; O4-C5-C6-Cl7 58° | 1.6 |
| 3 | C1-C2-O4-C5 -179°; C2-O4-C5-C6 176°; O4-C5-C6-Cl7 176° | 4.6 |
| 4 | C1-C2-O4-C5 180°; C2-O4-C5-C6 -177°; O4-C5-C6-Cl7 67° | 6.0 |
| 5 | C1-C2-O4-C5 180°; C2-O4-C5-C6 -180°; O4-C5-C6-Cl7 -65° | 6.3 |

C[C@@H](C#N)C1CCC1:

| conformer | shape | relative energy (kJ/mol) |
| --- | --- | --- |
| 1 | C1-C2-C5-C6 -174° | 0.0 |
| 2 | C1-C2-C5-C6 75° | 4.6 |
| 3 | C1-C2-C5-C6 -174° | 5.1 |
| 4 | C1-C2-C5-C6 -51° | 9.7 |